Calculated electron affinities of radicals (isolated molecules, 298.15 K, ±0.02 eV)

radical             anion                electron affinity (eV)
CSc1ccc([NH])[nH]1  CSc1ccc([NH-])[nH]1  1.221
CSC1=CC=C(N)[N]1    CSc1ccc(N)[n-]1      1.677